One bond to hydrogen stretched or pressed, calculated positions (Å) and forces (eV/Å, ±0.009). Atoms in the order of the SMILES, hydrogens last

| molecule | bond | relaxed length (Å) | length (Å) | force on H, away from its neighbour (eV/Å) | energy above the relaxed shape (eV) |
| --- | --- | --- | --- | --- | --- |
| N#C[C@H]1C=C[C@@H](C#N)C=C1 | C6–H14 | 1.09 | 1.00 | 3.59 | 0.14 |
| O/C(=C\C1CC1)COc1ccccc1 | C12–H26 | 1.08 | 1.19 | -2.81 | 0.17 |
| CO[C@@](O)(CO)CCC#N | C1–H11 | 1.09 | 0.96 | 6.30 | 0.36 |
| CC(=O)/C=N/C(=O)Cc1ccco1 | C1–H15 | 1.10 | 1.42 | -4.55 | 1.00 |
| CC(C)[C@@H](O)/C=C\C(=O)CN | C3–H17 | 1.09 | 0.96 | 6.45 | 0.37 |
| C=C[C@@H](C=O)C[C@@H](C=C)N(C)C | C11–H25 | 1.09 | 1.42 | -4.47 | 0.99 |
| FC(F)(F)O/C=C\C1CC1 | C8–H13 | 1.08 | 1.19 | -2.76 | 0.17 |

N#C[C@H]1C=C[C@@H](C#N)C=C1

atom x y z Fx Fy Fz
N1 -0.74 -2.62 -2.43 -0.01 -0.01 0.00
C2 -0.19 -1.73 -1.93 0.01 0.00 0.00
C3 0.50 -0.59 -1.31 0.00 0.00 0.00
C4 -0.41 0.60 -1.24 -0.01 0.02 0.01
C5 -0.64 1.28 -0.13 -0.04 -0.05 -0.06
C6 -0.03 0.94 1.20 -1.97 -2.55 -1.00
C7 -1.08 0.80 2.23 -0.07 -0.07 0.01
N8 -1.90 0.70 3.03 0.00 0.01 0.01
C9 0.81 -0.31 1.15 0.01 -0.10 -0.02
C10 1.05 -0.99 0.04 0.00 -0.01 0.02
H11 1.34 -0.36 -1.97 -0.01 0.00 0.01
H12 -0.88 0.90 -2.17 0.01 0.00 0.00
H13 -1.31 2.14 -0.15 0.00 0.01 0.00
H14 0.55 1.70 1.50 2.08 2.73 1.05
H15 1.23 -0.65 2.09 0.00 0.00 0.00
H16 1.66 -1.88 0.07 0.00 0.01 0.00

O/C(=C\C1CC1)COc1ccccc1

atom x y z Fx Fy Fz
O1 1.18 -1.46 1.18 -0.01 0.01 -0.01
C2 1.24 -0.35 0.38 -0.02 0.00 0.00
C3 2.33 0.42 0.34 0.00 0.00 0.00
C4 3.54 0.19 1.14 0.02 0.00 0.01
C5 4.32 1.37 1.64 0.02 -0.02 0.03
C6 4.88 0.51 0.54 0.00 -0.01 0.01
C7 0.05 -0.15 -0.50 0.00 -0.05 0.01
O8 -1.10 -0.29 0.33 0.02 0.00 -0.01
C9 -2.32 -0.30 -0.29 0.00 -0.01 0.03
C10 -3.41 -0.57 0.54 0.01 0.01 -0.03
C11 -4.69 -0.59 0.01 -0.12 -0.01 0.01
C12 -4.89 -0.34 -1.35 -2.42 -0.04 -0.99
C13 -3.80 -0.07 -2.16 -0.06 0.02 -0.11
C14 -2.51 -0.05 -1.64 -0.02 0.00 0.00
H15 0.25 -1.66 1.32 0.01 0.00 0.00
H16 2.31 1.27 -0.33 0.00 0.00 0.00
H17 3.50 -0.67 1.79 0.00 0.01 0.00
H18 4.77 1.30 2.62 -0.01 0.00 -0.02
H19 3.96 2.35 1.37 0.00 0.01 -0.01
H20 4.89 0.92 -0.46 0.00 0.00 0.00
H21 5.71 -0.14 0.78 -0.01 0.02 0.00
H22 0.08 0.83 -0.96 0.00 0.03 -0.01
H23 0.02 -0.92 -1.28 0.00 0.02 0.01
H24 -3.24 -0.75 1.59 -0.01 0.00 -0.01
H25 -5.53 -0.79 0.65 0.01 0.00 0.00
H26 -5.99 -0.36 -1.80 2.59 0.04 1.08
H27 -3.95 0.13 -3.21 0.01 -0.01 0.02
H28 -1.68 0.17 -2.29 0.00 0.00 0.00

CO[C@@](O)(CO)CCC#N

atom x y z Fx Fy Fz
C1 0.63 1.92 0.93 -0.86 3.57 -4.72
O2 0.66 1.15 -0.26 -0.02 -0.07 -0.18
C3 -0.47 0.32 -0.47 0.04 0.01 0.01
O4 -1.66 1.05 -0.44 -0.01 0.00 -0.03
C5 -0.25 -0.25 -1.86 0.01 0.02 0.00
O6 -0.32 0.79 -2.81 -0.02 -0.01 0.00
C7 -0.61 -0.75 0.61 0.01 0.02 0.01
C8 0.69 -1.53 0.84 0.01 -0.01 0.00
C9 0.55 -2.46 1.96 0.00 -0.01 0.01
N10 0.42 -3.19 2.84 0.00 0.01 -0.01
H11 0.76 1.37 1.71 0.88 -3.66 5.05
H12 1.44 2.63 0.86 -0.04 0.07 -0.08
H13 -0.32 2.46 1.03 0.01 0.08 -0.09
H14 -1.72 1.50 -1.29 0.00 0.00 0.02
H15 0.70 -0.77 -1.91 0.00 0.00 0.00
H16 -1.06 -0.94 -2.10 -0.01 -0.01 -0.01
H17 0.41 1.39 -2.61 0.01 0.01 0.01
H18 -0.92 -0.26 1.54 0.00 0.00 0.00
H19 -1.41 -1.42 0.33 -0.01 -0.01 0.01
H20 0.97 -2.10 -0.04 -0.01 0.01 0.01
H21 1.51 -0.84 1.06 -0.01 -0.01 -0.01

CC(=O)/C=N/C(=O)Cc1ccco1

atom x y z Fx Fy Fz
C1 -0.42 2.90 1.13 -3.59 0.48 -0.40
C2 0.19 2.61 -0.21 -0.40 -0.02 -0.06
O3 1.07 3.28 -0.71 0.05 0.06 0.07
C4 -0.31 1.42 -0.97 0.02 0.00 0.01
N5 -1.24 0.70 -0.49 -0.01 -0.05 -0.01
C6 -1.70 -0.40 -1.25 0.01 -0.01 0.00
O7 -2.36 -0.27 -2.24 -0.01 0.00 0.00
C8 -1.36 -1.75 -0.63 0.01 0.04 0.03
C9 0.01 -1.79 -0.06 -0.01 0.00 -0.01
C10 0.51 -1.97 1.18 0.01 0.00 0.00
C11 1.93 -1.83 1.07 -0.03 0.01 -0.03
C12 2.18 -1.57 -0.23 0.01 -0.01 0.01
O13 1.02 -1.54 -0.94 -0.01 -0.01 0.02
H14 0.04 3.79 1.55 -0.25 0.11 -0.02
H15 -1.82 3.09 0.99 4.49 -0.61 0.44
H16 -0.29 2.05 1.79 -0.32 0.03 -0.02
H17 0.17 1.24 -1.93 0.00 0.00 0.00
H18 -2.08 -1.93 0.18 0.00 -0.01 0.00
H19 -1.52 -2.50 -1.40 0.00 -0.01 -0.02
H20 -0.07 -2.17 2.07 0.00 0.00 0.00
H21 2.66 -1.91 1.86 0.01 0.00 0.01
H22 3.08 -1.40 -0.79 0.00 0.00 0.00

CC(C)[C@@H](O)/C=C\C(=O)CN

atom x y z Fx Fy Fz
C1 1.49 3.00 0.45 -0.01 -0.01 0.02
C2 0.14 2.34 0.16 0.12 0.05 -0.05
C3 -0.27 2.61 -1.29 5.48 2.41 1.33
C4 0.20 0.85 0.43 0.00 0.00 0.02
O5 0.65 0.65 1.76 0.00 0.01 -0.01
C6 -1.15 0.20 0.24 -0.01 -0.01 -0.02
C7 -1.38 -1.12 0.15 0.03 0.03 0.00
C8 -0.33 -2.16 0.22 0.00 0.01 0.01
O9 0.77 -1.97 0.70 0.00 0.00 0.00
C10 -0.71 -3.52 -0.34 0.01 0.01 -0.02
N11 0.32 -4.53 -0.29 0.02 -0.01 -0.01
H12 1.79 2.83 1.48 0.02 0.00 0.02
H13 1.44 4.07 0.26 0.00 0.00 0.00
H14 2.26 2.58 -0.20 -0.02 0.00 0.01
H15 -0.61 2.77 0.83 -0.02 0.01 0.02
H16 -0.33 3.68 -1.47 0.10 0.05 0.02
H17 -1.13 2.23 -1.50 -5.75 -2.57 -1.39
H18 0.46 2.18 -1.97 0.08 0.06 0.04
H19 0.91 0.39 -0.27 0.00 0.00 0.00
H20 0.86 -0.29 1.81 0.00 -0.01 0.00
H21 -2.01 0.86 0.19 0.00 0.00 0.00
H22 -2.40 -1.47 0.01 -0.02 -0.01 -0.01
H23 -1.04 -3.38 -1.37 0.00 0.00 0.01
H24 -1.59 -3.86 0.20 -0.01 0.00 0.00
H25 0.65 -4.63 0.66 -0.01 0.00 0.00
H26 1.12 -4.23 -0.82 -0.02 -0.01 0.01

C=C[C@@H](C=O)C[C@@H](C=C)N(C)C

atom x y z Fx Fy Fz
C1 -2.62 3.11 -0.15 -0.02 -0.01 0.03
C2 -2.39 1.89 0.33 -0.01 0.02 0.01
C3 -1.44 0.89 -0.29 -0.04 -0.01 -0.02
C4 -1.29 1.18 -1.76 0.01 -0.01 0.00
O5 -0.29 1.60 -2.29 0.00 0.01 0.00
C6 -0.10 0.88 0.45 0.01 0.00 0.05
C7 0.86 -0.22 -0.02 0.03 0.06 0.02
C8 2.08 -0.24 0.86 -0.01 -0.01 -0.02
C9 3.32 -0.07 0.40 -0.01 0.01 -0.04
N10 0.18 -1.52 -0.13 0.20 0.08 -0.41
C11 0.97 -2.48 -0.87 0.70 1.49 -3.07
C12 -0.23 -2.08 1.15 0.07 -0.10 0.00
H13 -2.14 3.48 -1.05 0.01 0.01 -0.01
H14 -3.30 3.79 0.36 0.02 -0.01 -0.01
H15 -2.88 1.57 1.24 0.01 0.01 -0.02
H16 -1.89 -0.10 -0.22 0.01 0.01 0.00
H17 -2.20 0.99 -2.36 0.00 0.00 0.00
H18 -0.29 0.78 1.52 0.00 0.00 -0.01
H19 0.39 1.84 0.31 0.00 -0.01 0.00
H20 1.18 0.03 -1.03 -0.01 -0.03 0.02
H21 1.93 -0.39 1.92 0.00 0.00 0.01
H22 3.51 0.09 -0.65 -0.01 -0.01 0.03
H23 4.18 -0.08 1.06 0.01 0.00 0.01
H24 0.39 -3.38 -1.03 0.03 0.10 -0.25
H25 1.31 -1.93 -2.13 -1.04 -1.74 3.98
H26 1.90 -2.76 -0.35 0.11 0.17 -0.29
H27 -0.84 -1.37 1.70 -0.01 0.02 -0.03
H28 -0.84 -2.97 0.96 -0.02 -0.02 0.01
H29 0.61 -2.39 1.78 -0.02 0.00 0.00

FC(F)(F)O/C=C\C1CC1

atom x y z Fx Fy Fz
F1 -0.28 -1.35 -2.96 0.00 0.00 -0.01
C2 -1.18 -0.72 -2.20 0.00 0.01 0.00
F3 -1.61 0.34 -2.85 0.00 -0.01 0.00
F4 -2.21 -1.57 -2.05 0.00 0.00 0.00
O5 -0.67 -0.32 -1.03 -0.01 0.01 -0.01
C6 -0.16 -1.33 -0.22 0.00 0.02 0.02
C7 0.50 -1.05 0.90 0.04 -0.01 0.07
C8 0.83 0.27 1.47 1.34 -0.15 2.20
C9 -0.11 1.45 1.39 0.01 -0.01 0.05
C10 1.17 1.47 0.61 0.05 0.00 0.04
H11 -0.36 -2.34 -0.55 0.00 -0.01 0.00
H12 0.83 -1.91 1.45 0.00 0.00 0.00
H13 1.45 0.20 2.48 -1.44 0.16 -2.35
H14 -0.19 2.08 2.27 -0.01 0.01 0.00
H15 -1.03 1.31 0.84 0.00 -0.01 0.00
H16 1.10 1.35 -0.45 0.00 -0.02 -0.01
H17 1.97 2.11 0.96 -0.01 0.00 -0.01